# Computed conformers of CN[C@H]1CN[C@@H]2CC[C@H](O)CCC[C@H]2[C@@H]1C (isolated molecules, atoms numbered as in the SMILES, hydrogens last, from a machine-learned potential, ±0.1 kcal/mol)

conformer,shape,ΔE (kcal/mol)
1,C1-N2-C3-C4 70°; C8-C9-O10-H31 44°; N2 on C3 equatorial; C7 on C6 equatorial; C13 on C14 equatorial; C16 on C15 equatorial,0.00
2,C1-N2-C3-C4 74°; C8-C9-O10-H31 173°; N2 on C3 equatorial; C7 on C6 equatorial; C13 on C14 equatorial; C16 on C15 equatorial,0.09
3,C1-N2-C3-C4 -66°; C8-C9-O10-H31 -176°; N2 on C3 equatorial; C7 on C6 equatorial; C13 on C14 equatorial; C16 on C15 equatorial,1.03
4,C1-N2-C3-C4 70°; C8-C9-O10-H31 50°; N2 on C3 equatorial; C7 on C6 equatorial; C13 on C14 equatorial; C16 on C15 equatorial,1.70